Isomers (computed, isolated molecules, 298.15 K)

C9H11F3O (±0.2 kcal/mol)

isomer: ΔH relative to the lowest isomer listed (kcal/mol)
- O=C[C@H](/C=C\C(F)(F)F)C1CCC1: 1.6
- O=C[C@H](/C=C/C(F)(F)F)C1CCC1: 0.0

C5H8ClFO (±0.18 kcal/mol)

- O[C@H](/C=C\CF)CCl: 2.5
- O[C@H](/C=C/CF)CCl: 0.0

C12H17N3O2S (±0.3 kcal/mol)

- O=C(Nc1nncs1)[C@H]1CCC[C@H]2COCC[C@H]21: 8.3
- O=C(Nc1nncs1)[C@H]1CCC[C@@H]2COCC[C@H]21: 4.7
- O=C(Nc1nncs1)[C@H]1CCC[C@@H]2COCC[C@@H]21: 3.3
- O=C(Nc1nncs1)[C@H]1CCC[C@H]2COCC[C@@H]21: 0.0

C7H12O (±0.18 kcal/mol)

- CCC/C=C\C(C)=O: 2.1
- CCC/C=C/C(C)=O: 0.0

C6H9F3O3 (±0.2 kcal/mol)

- COCCO/C=C/OC(F)(F)F: 0.6
- COCCO/C=C\OC(F)(F)F: 0.0

C5H10BrNS (±0.4 kcal/mol)

- CS/C=C/N(C)CBr: 11.5
- SN1CCC(Br)CC1: 0.0